# Tautomeric equilibria, calculated (isolated molecules, 298.15 K, from a machine-learned potential, ±0.02 eV)

| tautomer A | tautomer B | ΔH (A to B) (eV) | ΔG (A to B) (eV) |
| --- | --- | --- | --- |
| OC1=CCCC1c1ccncc1 | O=C1CCCC1c1ccncc1 | -0.455 | -0.447 |
| OC1=C(c2ccncc2)CCC1 | O=C1CCCC1c1ccncc1 | -0.263 | -0.263 |
| O=C1CCCC1=C1C=CNC=C1 | O=C1CCCC1c1ccncc1 | -0.406 | -0.404 |
| OC1=CCCC1=C1C=CNC=C1 | O=C1CCCC1c1ccncc1 | -1.077 | -1.039 |
| O=C1C(=CO)CCC1c1ccc(F)cc1 | O=CC1CCC(c2ccc(F)cc2)C1=O | 0.112 | 0.086 |
| O=CC1=C(O)C(c2ccc(F)cc2)CC1 | O=CC1CCC(c2ccc(F)cc2)C1=O | 0.044 | 0.024 |
| OC=C1CCC(c2ccc(F)cc2)=C1O | O=CC1CCC(c2ccc(F)cc2)C1=O | -0.374 | -0.380 |
| O=CC1CCC(c2ccc(F)cc2)=C1O | O=CC1CCC(c2ccc(F)cc2)C1=O | -0.210 | -0.201 |
| O=CC1CCC=C1O | O=CC1CCCC1=O | -0.460 | -0.458 |
| O=C1CCCC1=CO | O=CC1CCCC1=O | 0.104 | 0.064 |
| OC=C1CCC=C1O | O=CC1CCCC1=O | -0.631 | -0.630 |
| O=CC1=C(O)CCC1 | O=CC1CCCC1=O | 0.035 | 0.000 |